# Proton affinities (computed, gas phase, 298.15 K, from a machine-learned potential, ±0.5 kcal/mol)

## CC(=O)NCC=CS

{"ion_formed": "CC(=[OH+])NCC=CS", "atom": "O", "proton_affinity_kcal_per_mol": 218.2}

## CC#CC1C=COC1

{"ion_formed": "CC#CC1C=C[OH+]C1", "atom": "O", "proton_affinity_kcal_per_mol": 188.1}